Calculated positions (Å), a relaxed molecule. Atoms in no particular order

C1: at (1.72, -0.60, -0.30)
O2: at (-0.85, 1.45, 0.16)
H3: at (1.13, -1.02, -2.39)
H4: at (2.75, -0.20, -2.23)
C5: at (-0.32, 0.83, -1.01)
H6: at (-2.38, -1.26, 2.45)
H7: at (2.64, -0.51, 0.27)
H8: at (0.23, 0.42, 2.30)
C9: at (1.16, 0.64, -0.93)
H10: at (-0.80, -0.14, -1.18)
H11: at (-0.58, 1.49, -1.84)
F12: at (-3.12, -0.69, 0.70)
Si13: at (-1.03, 0.77, 1.62)
H14: at (-1.82, 1.71, 2.44)
H15: at (1.73, 1.56, -0.79)
H16: at (1.02, -1.33, 0.08)
C17: at (-2.02, -0.86, 1.50)
C18: at (1.79, -0.42, -1.78)
F19: at (-1.26, -1.85, 0.92)

Bonds of each atom but hydrogen, with their lengths:
C1: H7 1.09, C9 1.50, H16 1.08, C18 1.49
O2: C5 1.43, Si13 1.62
C5: O2 1.43, C9 1.49, H10 1.10, H11 1.09
C9: C1 1.50, C5 1.49, H15 1.09, C18 1.50
F12: C17 1.37
Si13: O2 1.62, H8 1.47, H14 1.48, C17 1.91
C17: H6 1.09, F12 1.37, Si13 1.91, F19 1.38
C18: C1 1.49, H3 1.08, H4 1.08, C9 1.50
F19: C17 1.38

SMILES: FC(F)[SiH2]OCC1CC1

Atoms in the order of the SMILES: F19, C17, F12, Si13, O2, C5, C9, C18, C1